Calculated deprotonation enthalpies of CS(=O)(=O)CBC1CC1 (isolated molecules, 298.15 K, from a machine-learned potential, ±0.5 kcal/mol):

ion formed,atom,deprotonation enthalpy (kcal/mol)
CS(=O)(=O)[CH-]BC1CC1,C,337.7